## Bond dissociation enthalpies (computed, gas phase, 298.15 K, ±0.5 kcal/mol)

### CC(=O)C1COC(O)C1

bond,radicals formed,bond dissociation enthalpy (kcal/mol)
O-H,CC(=O)C1COC([O])C1 + [H],106.8
C-H,CC(=O)C1[CH]C(O)OC1 + [H],100.8
C-O,CC(=O)C1C[CH]OC1 + [OH],99.8
C-H,CC(=O)C1CO[C](O)C1 + [H],97.1
C-H,[CH2]C(=O)C1COC(O)C1 + [H],96.2
C-H,CC(=O)C1[CH]OC(O)C1 + [H],91.9
C-H,CC(=O)[C]1COC(O)C1 + [H],89.0
C-C,[CH3] + O=[C]C1COC(O)C1,85.3
C-C,C[C]=O + OC1C[CH]CO1,81.7

### C=COCC=CB(O)O

bond,radicals formed,bond dissociation enthalpy (kcal/mol)
B-O,C=COCC=C[B]O + [OH],148.1
C-B,[CH]=CCOC=C + O[B]O,116.3
O-H,C=COCC=CB([O])O + [H],115.2
C-H,[CH]=COCC=CB(O)O + [H],113.0
C-H,C=[C]OCC=CB(O)O + [H],110.1
C-H,C=COC[C]=CB(O)O + [H],106.0
C-H,C=COCC=[C]B(O)O + [H],103.7
C-O,[CH]=C + [O]CC=CB(O)O,100.9
C-C,[CH2]OC=C + [CH]=CB(O)O,96.7
C-H,C=CO[CH]C=CB(O)O + [H],80.1
C-O,C=C[O] + [CH2]C=CB(O)O,48.8

### CP(C)c1cnco1

bond,radicals formed,bond dissociation enthalpy (kcal/mol)
C-H,CP(C)c1[c]nco1 + [H],119.1
C-H,CP(C)c1cn[c]o1 + [H],117.9
C-H,[CH2]P(C)c1cnco1 + [H],98.7
C-P,C[P]C + [c]1cnco1,96.7
C-P,[CH3] + C[P]c1cnco1,70.5